Conformers, calculated (gas phase, atoms numbered as in the SMILES, hydrogens last, ±0.1 kcal/mol):

O=C(/C=C/c1cccs1)CCl:

conformer	shape	energy above the lowest (kcal/mol)
1	O1-C2-C3-C4 -2°; C3-C4-C5-C6 179°; O1-C2-C10-Cl11 131°	0.00
2	O1-C2-C3-C4 177°; C3-C4-C5-C6 -177°; O1-C2-C10-Cl11 113°	0.74
3	O1-C2-C3-C4 -1°; C3-C4-C5-C6 0°; O1-C2-C10-Cl11 134°	1.12
4	O1-C2-C3-C4 177°; C3-C4-C5-C6 -2°; O1-C2-C10-Cl11 111°	1.76
5	O1-C2-C3-C4 -180°; C3-C4-C5-C6 -180°; O1-C2-C10-Cl11 -1°	1.88

O=C(/C=C/c1cccs1)COc1ccccc1:

conformer	shape	energy above the lowest (kcal/mol)
1	O1-C2-C3-C4 -4°; C3-C4-C5-C6 177°; O1-C2-C10-O11 160°; C2-C10-O11-C12 -70°; C10-O11-C12-C13 179°	0.00
2	O1-C2-C3-C4 4°; C3-C4-C5-C6 -178°; O1-C2-C10-O11 -160°; C2-C10-O11-C12 69°; C10-O11-C12-C13 2°	0.00
3	O1-C2-C3-C4 0°; C3-C4-C5-C6 -180°; O1-C2-C10-O11 -180°; C2-C10-O11-C12 179°; C10-O11-C12-C13 -179°	0.84
4	O1-C2-C3-C4 -171°; C3-C4-C5-C6 -180°; O1-C2-C10-O11 -143°; C2-C10-O11-C12 68°; C10-O11-C12-C13 1°	0.95

O=C(/C=C\c1ccncc1)CCCl:

conformer	shape	energy above the lowest (kcal/mol)
1	O1-C2-C3-C4 135°; C3-C4-C5-C6 -36°; O1-C2-C11-C12 -18°; C2-C11-C12-Cl13 -74°	0.00
2	O1-C2-C3-C4 -127°; C3-C4-C5-C6 -142°; O1-C2-C11-C12 22°; C2-C11-C12-Cl13 -177°	0.29
3	O1-C2-C3-C4 144°; C3-C4-C5-C6 139°; O1-C2-C11-C12 55°; C2-C11-C12-Cl13 67°	0.50
4	O1-C2-C3-C4 23°; C3-C4-C5-C6 -24°; O1-C2-C11-C12 -2°; C2-C11-C12-Cl13 179°	0.57
5	O1-C2-C3-C4 3°; C3-C4-C5-C6 -31°; O1-C2-C11-C12 1°; C2-C11-C12-Cl13 179°	0.71

O=C(/C=C/c1ccncc1)C[SiH3]:

conformer	shape	energy above the lowest (kcal/mol)
1	O1-C2-C3-C4 1°; C3-C4-C5-C6 -173°; O1-C2-C11-Si12 -95°	0.00
2	O1-C2-C3-C4 -176°; C3-C4-C5-C6 7°; O1-C2-C11-Si12 93°	0.11
3	O1-C2-C3-C4 179°; C3-C4-C5-C6 3°; O1-C2-C11-Si12 0°	0.56
4	O1-C2-C3-C4 -1°; C3-C4-C5-C6 -174°; O1-C2-C11-Si12 2°	0.99

O=C(/C=C\c1ccncc1)C[SiH3]:

conformer	shape	energy above the lowest (kcal/mol)
1	O1-C2-C3-C4 -129°; C3-C4-C5-C6 37°; O1-C2-C11-Si12 -85°	0.00
2	O1-C2-C3-C4 134°; C3-C4-C5-C6 143°; O1-C2-C11-Si12 -34°	0.42
3	O1-C2-C3-C4 -137°; C3-C4-C5-C6 41°; O1-C2-C11-Si12 38°	0.42
4	O1-C2-C3-C4 157°; C3-C4-C5-C6 121°; O1-C2-C11-Si12 102°	0.66
5	O1-C2-C3-C4 22°; C3-C4-C5-C6 -147°; O1-C2-C11-Si12 -97°	0.94

O=C(O)/C=C/C(=O)CCc1ccccc1:

conformer	shape	energy above the lowest (kcal/mol)
1	O1-C2-O3-H16 0°; O1-C2-C4-C5 179°; C4-C5-C6-O7 168°; C5-C6-C8-C9 105°; C6-C8-C9-C10 -65°	0.00
2	O1-C2-O3-H16 0°; O1-C2-C4-C5 0°; C4-C5-C6-O7 -2°; C5-C6-C8-C9 179°; C6-C8-C9-C10 179°	0.06
3	O1-C2-O3-H16 0°; O1-C2-C4-C5 0°; C4-C5-C6-O7 -180°; C5-C6-C8-C9 180°; C6-C8-C9-C10 -180°	0.19
4	O1-C2-O3-H16 0°; O1-C2-C4-C5 -179°; C4-C5-C6-O7 180°; C5-C6-C8-C9 -179°; C6-C8-C9-C10 180°	0.30
5	O1-C2-O3-H16 0°; O1-C2-C4-C5 179°; C4-C5-C6-O7 -1°; C5-C6-C8-C9 178°; C6-C8-C9-C10 179°	0.48